## Computed conformers (gas phase, atoms numbered as in the SMILES, hydrogens last, ±0.1 kcal/mol)

### C#C/C=C\N[C@@H](C=C)C(F)F

conformer  shape                                                                     energy above the lowest (kcal/mol)
1          C3-C4-N5-C6 -153°; C4-N5-C6-C7 80°; N5-C6-C7-C8 -5°; N5-C6-C9-F10 -65°    0.00
2          C3-C4-N5-C6 -153°; C4-N5-C6-C7 74°; N5-C6-C7-C8 -117°; N5-C6-C9-F10 -63°  0.99
3          C3-C4-N5-C6 153°; C4-N5-C6-C7 67°; N5-C6-C7-C8 17°; N5-C6-C9-F10 176°     1.25
4          C3-C4-N5-C6 -152°; C4-N5-C6-C7 79°; N5-C6-C7-C8 0°; N5-C6-C9-F10 65°      1.30
5          C3-C4-N5-C6 -14°; C4-N5-C6-C7 166°; N5-C6-C7-C8 -18°; N5-C6-C9-F10 -66°   2.06

### CC(=O)C/C=C(/O)CNC(C)=O

conformer  shape                                                                                                                                                         energy above the lowest (kcal/mol)
1          C1-C2-C4-C5 82°; C2-C4-C5-C6 74°; C5-C6-O7-H19 163°; C5-C6-C8-N9 -102°; C6-C8-N9-C10 -73°; hydrogen bond O7-H···O12 1.83 Å; hydrogen bond N9-H···O3 2.25 Å    0.00
2          C1-C2-C4-C5 -149°; C2-C4-C5-C6 -71°; C5-C6-O7-H19 -170°; C5-C6-C8-N9 107°; C6-C8-N9-C10 77°; hydrogen bond O7-H···O12 1.86 Å; hydrogen bond N9-H···O3 2.20 Å  1.05
3          C1-C2-C4-C5 74°; C2-C4-C5-C6 76°; C5-C6-O7-H19 -175°; C5-C6-C8-N9 115°; C6-C8-N9-C10 77°; hydrogen bond O7-H···O12 1.80 Å                                     2.99
4          C1-C2-C4-C5 168°; C2-C4-C5-C6 -106°; C5-C6-O7-H19 -5°; C5-C6-C8-N9 99°; C6-C8-N9-C10 -90°                                                                     4.14

### CC(=O)C/C=C(\O)CNC(C)=O

conformer  shape                                                                                                                          energy above the lowest (kcal/mol)
1          C1-C2-C4-C5 -82°; C2-C4-C5-C6 99°; C5-C6-O7-H19 -179°; C5-C6-C8-N9 118°; C6-C8-N9-C10 77°; hydrogen bond O7-H···O12 1.80 Å     0.00
2          C1-C2-C4-C5 -80°; C2-C4-C5-C6 101°; C5-C6-O7-H19 173°; C5-C6-C8-N9 -114°; C6-C8-N9-C10 -76°; hydrogen bond O7-H···O12 1.79 Å   0.11
3          C1-C2-C4-C5 -169°; C2-C4-C5-C6 145°; C5-C6-O7-H19 180°; C5-C6-C8-N9 -118°; C6-C8-N9-C10 -78°; hydrogen bond O7-H···O12 1.82 Å  0.64
4          C1-C2-C4-C5 95°; C2-C4-C5-C6 67°; C5-C6-O7-H19 -21°; C5-C6-C8-N9 113°; C6-C8-N9-C10 -84°; hydrogen bond O7-H···O3 1.85 Å       0.78
5          C1-C2-C4-C5 95°; C2-C4-C5-C6 68°; C5-C6-O7-H19 -22°; C5-C6-C8-N9 115°; C6-C8-N9-C10 -86°; hydrogen bond O7-H···O3 1.85 Å       0.80

### C#Cc1ccc(F)cc1CCCN1CC[C@@H]2CNC[C@@]2(C#C)C1

conformer  shape                                                                                                                                                                       energy above the lowest (kcal/mol)
1          C8-C9-C10-C11 100°; C9-C10-C11-C12 -55°; C10-C11-C12-N13 -49°; C11-C12-N13-C14 167°; C12 on N13 equatorial; C17 on C16 equatorial; C19 on C20 equatorial; C21 on C20 axial  0.00
2          C8-C9-C10-C11 -64°; C9-C10-C11-C12 -65°; C10-C11-C12-N13 -62°; C11-C12-N13-C14 158°; C12 on N13 equatorial; C17 on C16 equatorial; C19 on C20 equatorial; C21 on C20 axial  2.29
3          C8-C9-C10-C11 -97°; C9-C10-C11-C12 178°; C10-C11-C12-N13 -54°; C11-C12-N13-C14 165°; C12 on N13 equatorial; C17 on C16 equatorial; C19 on C20 equatorial; C21 on C20 axial  3.51
4          C8-C9-C10-C11 -3°; C9-C10-C11-C12 -174°; C10-C11-C12-N13 62°; C11-C12-N13-C14 80°; C12 on N13 equatorial; C17 on C16 equatorial; C19 on C20 equatorial; C21 on C20 axial    5.30
5          C8-C9-C10-C11 101°; C9-C10-C11-C12 -65°; C10-C11-C12-N13 175°; C11-C12-N13-C14 71°; C12 on N13 equatorial; C17 on C16 equatorial; C19 on C20 equatorial; C21 on C20 axial   5.53

### C#Cc1ccc(F)cc1CCCN1CC[C@@H]2CNC[C@]2(C#C)C1

conformer  shape                                                                                                                                                                        energy above the lowest (kcal/mol)
1          C8-C9-C10-C11 49°; C9-C10-C11-C12 55°; C10-C11-C12-N13 48°; C11-C12-N13-C14 65°; C12 on N13 equatorial; C17 on C16 equatorial; C19 on C20 axial; C21 on C20 equatorial       0.00
2          C8-C9-C10-C11 98°; C9-C10-C11-C12 176°; C10-C11-C12-N13 54°; C11-C12-N13-C14 68°; C12 on N13 equatorial; C17 on C16 equatorial; C19 on C20 axial; C21 on C20 equatorial      1.29
3          C8-C9-C10-C11 97°; C9-C10-C11-C12 176°; C10-C11-C12-N13 170°; C11-C12-N13-C14 69°; C12 on N13 equatorial; C17 on C16 equatorial; C19 on C20 axial; C21 on C20 equatorial     1.44
4          C8-C9-C10-C11 101°; C9-C10-C11-C12 -63°; C10-C11-C12-N13 -168°; C11-C12-N13-C14 169°; C12 on N13 equatorial; C17 on C16 equatorial; C19 on C20 axial; C21 on C20 equatorial  1.60
5          C8-C9-C10-C11 75°; C9-C10-C11-C12 64°; C10-C11-C12-N13 172°; C11-C12-N13-C14 70°; C12 on N13 equatorial; C17 on C16 equatorial; C19 on C20 axial; C21 on C20 equatorial      1.82